Bond dissociation enthalpy by substituent (calculated, gas phase, 298.15 K, ±1.9 kJ/mol)

substituent	molecule	product	bond dissociation enthalpy (kJ/mol)
phenyl	NC(CO)Cc1ccccc1	NC([CH]c1ccccc1)CO + [H]	376
formyl	NC(CO)CC=O	NC([CH]C=O)CO + [H]	385
amino	NCC(N)CO	N[CH]C(N)CO + [H]	389
cyclopropyl	NC(CO)CC1CC1	NC([CH]C1CC1)CO + [H]	406
methylsulfonyl	CS(=O)(=O)CC(N)CO	CS(=O)(=O)[CH]C(N)CO + [H]	420

substituent	molecule	product	bond dissociation enthalpy (kJ/mol)
chloro	CS(=O)(=O)COC(=O)CCl	CS(=O)(=O)C[O] + O=[C]CCl	408
trifluoromethyl	CS(=O)(=O)COC(=O)CC(F)(F)F	CS(=O)(=O)C[O] + O=[C]CC(F)(F)F	415
ethynyl	C#CCC(=O)OCS(C)(=O)=O	C#CC[C]=O + CS(=O)(=O)C[O]	415
methylthio	CSCC(=O)OCS(C)(=O)=O	CSC[C]=O + CS(=O)(=O)C[O]	422
phenyl	CS(=O)(=O)COC(=O)Cc1ccccc1	CS(=O)(=O)C[O] + O=[C]Cc1ccccc1	426

substituent	molecule	product	bond dissociation enthalpy (kJ/mol)
silyl	COC(O)C[SiH3]	COC([O])C[SiH3] + [H]	443
methyl	CCC(O)OC	CCC([O])OC + [H]	443
cyanomethyl	COC(O)CCC#N	COC([O])CCC#N + [H]	443
2-hydroxyethyl	COC(O)CCCO	COC([O])CCCO + [H]	445
acetyl	COC(O)CC(C)=O	COC([O])CC(C)=O + [H]	452